Conformers (calculated, isolated molecules, atoms numbered as in the SMILES, hydrogens last, ±0.004 eV)

CN(C)[C@@H](C#C[C@@]1(O)CCCO[C@H]1CF)[C@H](O)C(F)F

| conformer | shape | energy above the lowest (eV) |
| --- | --- | --- |
| 1 | C1-N2-C4-C5 173°; C6-C7-O8-H28 60°; O12-C13-C14-F15 -74°; N2-C4-C16-O17 -50°; C4-C16-O17-H39 29°; C6 on C7 axial; O8 on C7 equatorial; C14 on C13 equatorial; hydrogen bond O17-H···N2 2.13 Å | 0.000 |
| 2 | C1-N2-C4-C5 -33°; C6-C7-O8-H28 -66°; O12-C13-C14-F15 177°; N2-C4-C16-O17 44°; C4-C16-O17-H39 -39°; C6 on C7 axial; O8 on C7 equatorial; C14 on C13 equatorial; hydrogen bond O17-H···N2 2.12 Å | 0.017 |
| 3 | C1-N2-C4-C5 74°; C6-C7-O8-H28 -68°; O12-C13-C14-F15 176°; N2-C4-C16-O17 179°; C4-C16-O17-H39 52°; C6 on C7 axial; O8 on C7 equatorial; C14 on C13 equatorial | 0.040 |
| 4 | C1-N2-C4-C5 -58°; C6-C7-O8-H28 -67°; O12-C13-C14-F15 178°; N2-C4-C16-O17 -71°; C4-C16-O17-H39 -179°; C6 on C7 axial; O8 on C7 equatorial; C14 on C13 equatorial | 0.061 |
| 5 | C1-N2-C4-C5 -50°; C6-C7-O8-H28 40°; O12-C13-C14-F15 58°; N2-C4-C16-O17 -73°; C4-C16-O17-H39 -176°; C6 on C7 axial; O8 on C7 equatorial; C14 on C13 equatorial | 0.086 |

CN(C)[C@@H](C#C[C@]1(O)CCCO[C@@H]1CF)[C@@H](O)C(F)F

| conformer | shape | energy above the lowest (eV) |
| --- | --- | --- |
| 1 | C1-N2-C4-C5 59°; C6-C7-O8-H28 67°; O12-C13-C14-F15 -178°; N2-C4-C16-O17 84°; C4-C16-O17-H39 170°; C6 on C7 axial; O8 on C7 equatorial; C14 on C13 equatorial | 0.000 |
| 2 | C1-N2-C4-C5 -53°; C6-C7-O8-H28 -45°; O12-C13-C14-F15 74°; N2-C4-C16-O17 40°; C4-C16-O17-H39 -22°; hydrogen bond O17-H···N2 1.97 Å | 0.091 |
| 3 | C1-N2-C4-C5 -63°; C6-C7-O8-H28 -167°; O12-C13-C14-F15 76°; N2-C4-C16-O17 54°; C4-C16-O17-H39 171°; C6 on C7 axial; O8 on C7 equatorial; C14 on C13 equatorial | 0.122 |
| 4 | C1-N2-C4-C5 -48°; C6-C7-O8-H28 -38°; O12-C13-C14-F15 73°; N2-C4-C16-O17 -70°; C4-C16-O17-H39 -176° | 0.157 |
| 5 | C1-N2-C4-C5 71°; C6-C7-O8-H28 -174°; O12-C13-C14-F15 74°; N2-C4-C16-O17 45°; C4-C16-O17-H39 -25°; hydrogen bond O17-H···N2 2.02 Å | 0.176 |

CN(C)[C@@](C#N)(Oc1ccccc1)[C@@]1(N)C[C@@H](CO)[C@H](Br)N1

| conformer | shape | energy above the lowest (eV) |
| --- | --- | --- |
| 1 | C1-N2-C4-C5 60°; N2-C4-O7-C8 -61°; C4-O7-C8-C9 2°; N2-C4-C14-N15 -53°; C4-C14-N15-H34 -175° | 0.000 |
| 2 | C1-N2-C4-C5 -58°; N2-C4-O7-C8 -152°; C4-O7-C8-C9 77°; N2-C4-C14-N15 -75°; C4-C14-N15-H34 -169° | 0.077 |
| 3 | C1-N2-C4-C5 -58°; N2-C4-O7-C8 -178°; C4-O7-C8-C9 -125°; N2-C4-C14-N15 -76°; C4-C14-N15-H34 -176° | 0.079 |
| 4 | C1-N2-C4-C5 -57°; N2-C4-O7-C8 -172°; C4-O7-C8-C9 74°; N2-C4-C14-N15 42°; C4-C14-N15-H34 -50° | 0.251 |
| 5 | C1-N2-C4-C5 176°; N2-C4-O7-C8 -143°; C4-O7-C8-C9 -104°; N2-C4-C14-N15 -76°; C4-C14-N15-H34 -166° | 0.300 |

CN(C)[C@@H](C(=O)c1ccccn1)[C@@H]1NC[C@H]2C[C@@H](Cl)CS[C@@H]21

| conformer | shape | energy above the lowest (eV) |
| --- | --- | --- |
| 1 | C1-N2-C4-C5 85°; N2-C4-C5-O6 84°; C4-C5-C7-C8 175°; N2-C4-C13-N14 -176°; C15 on C16 equatorial; Cl19 on C18 equatorial; C13 on C22 equatorial | 0.000 |
| 2 | C1-N2-C4-C5 65°; N2-C4-C5-O6 72°; C4-C5-C7-C8 -170°; N2-C4-C13-N14 -76°; C15 on C16 equatorial; Cl19 on C18 equatorial; C13 on C22 equatorial; hydrogen bond N14-H···O6 2.05 Å | 0.145 |
| 3 | C1-N2-C4-C5 -56°; N2-C4-C5-O6 8°; C4-C5-C7-C8 -162°; N2-C4-C13-N14 42°; C15 on C16 equatorial; Cl19 on C18 equatorial; C13 on C22 equatorial; hydrogen bond N14-H···N2 2.15 Å | 0.251 |
| 4 | C1-N2-C4-C5 127°; N2-C4-C5-O6 116°; C4-C5-C7-C8 170°; N2-C4-C13-N14 70°; C15 on C16 equatorial; Cl19 on C18 equatorial; C13 on C22 equatorial | 0.307 |
| 5 | C1-N2-C4-C5 -178°; N2-C4-C5-O6 69°; C4-C5-C7-C8 -176°; N2-C4-C13-N14 -46° | 0.382 |